**Calculated conformers of NN(C#C[C@H]1CC[C@@H]2C[C@H]2C1)c1cnsc1 (gas phase, atoms numbered as in the SMILES, hydrogens last, from a machine-learned potential, ±0.4 kJ/mol)**

conformer: shape, ΔE (kJ/mol)
- 1: H17-N1-N2-C3 -46°; N1-N2-C12-C13 24°, 0.0
- 2: H17-N1-N2-C3 70°; N1-N2-C12-C13 24°, 0.1
- 3: H17-N1-N2-C3 46°; N1-N2-C12-C13 -25°, 0.1
- 4: H17-N1-N2-C3 -47°; N1-N2-C12-C13 -170°, 0.2
- 5: H17-N1-N2-C3 -109°; N1-N2-C12-C13 -171°, 7.7